Computed bond dissociation enthalpies (gas phase, 298.15 K, machine-learned potential, ±0.019 eV)

CC(=O)CC(O)C=O

bond	radicals formed	bond dissociation enthalpy (eV)
O-H	CC(=O)CC([O])C=O + [H]	4.649
C-H	[CH2]C(=O)CC(O)C=O + [H]	4.183
C-H	CC(=O)[CH]C(O)C=O + [H]	4.038
C-H	CC(=O)CC(O)[C]=O + [H]	3.935
C-O	CC(=O)C[CH]C=O + [OH]	3.816
C-C	[CH3] + O=[C]CC(O)C=O	3.751
C-C	C[C]=O + [CH2]C(O)C=O	3.682
C-C	CC(=O)C[CH]O + [CH]=O	3.435
C-H	CC(=O)C[C](O)C=O + [H]	3.429
C-C	[CH2]C(C)=O + O=C[CH]O	2.857

CC(=O)CC(O)F

bond	radicals formed	bond dissociation enthalpy (eV)
C-F	CC(=O)C[CH]O + [F]	5.082
O-H	CC(=O)CC([O])F + [H]	4.657
C-O	CC(=O)C[CH]F + [OH]	4.613
C-H	CC(=O)C[C](O)F + [H]	4.255
C-H	[CH2]C(=O)CC(O)F + [H]	4.173
C-H	CC(=O)[CH]C(O)F + [H]	4.163
C-C	[CH2]C(C)=O + O[CH]F	3.810
C-C	[CH3] + O=[C]CC(O)F	3.765
C-C	C[C]=O + [CH2]C(O)F	3.757

CC(=O)CC(O)O

bond	radicals formed	bond dissociation enthalpy (eV)
O-H	CC(=O)CC([O])O + [H]	4.682
C-O	CC(=O)C[CH]O + [OH]	4.299
C-H	[CH2]C(=O)CC(O)O + [H]	4.177
C-H	CC(=O)[CH]C(O)O + [H]	4.174
C-H	CC(=O)C[C](O)O + [H]	4.078
C-C	[CH2]C(C)=O + O[CH]O	3.795
C-C	C[C]=O + [CH2]C(O)O	3.757
C-C	[CH3] + O=[C]CC(O)O	3.745

CC(=O)CC(O)S

bond	radicals formed	bond dissociation enthalpy (eV)
O-H	CC(=O)CC([O])S + [H]	4.565
C-H	[CH2]C(=O)CC(O)S + [H]	4.186
C-O	CC(=O)C[CH]S + [OH]	4.000
C-H	CC(=O)C[C](O)S + [H]	3.983
C-H	CC(=O)[CH]C(O)S + [H]	3.973
S-H	CC(=O)CC(O)[S] + [H]	3.801
C-C	[CH3] + O=[C]CC(O)S	3.745
C-C	C[C]=O + [CH2]C(O)S	3.638
C-C	[CH2]C(C)=O + O[CH]S	3.447
C-S	CC(=O)C[CH]O + [SH]	3.065